Tautomeric equilibria (calculated, isolated molecules, 298.15 K, ±1.5 to 4 kJ/mol):

tautomer A: tautomer B | ΔH (A to B) (kJ/mol) | ΔG (A to B) (kJ/mol)
O=[N+]([O-])c1ccc(C2NC(O)=C2Br)cc1: O=C1NC(c2ccc([N+](=O)[O-])cc2)C1Br | -121.6 | -121.4
O=[N+]([O-])c1ccc(C2N=C(O)C2Br)cc1: O=C1NC(c2ccc([N+](=O)[O-])cc2)C1Br | -57.7 | -58.0
O=S(=O)(Nc1cccc(N=Nc2nnn[nH]2)c1)c1ccnnc1: O=S(=O)(Nc1cccc(N=Nc2nn[nH]n2)c1)c1ccnnc1 | 1.5 | 0.7
O=S(=O)(Nc1cccc(NN=C2N=NN=N2)c1)c1ccnnc1: O=S(=O)(Nc1cccc(N=Nc2nn[nH]n2)c1)c1ccnnc1 | -54.9 | -55.6
OC(=NC1CCCS1)c1ncns1: O=C(NC1CCCS1)c1ncns1 | -51.0 | -52.1
O=Cc1ccc2ccc(=O)cc-2[nH]1: O=Cc1ccc2ccc(O)cc2n1 | -53.8 | -53.6
O=Cc1ccc2c(n1)CC(=O)C=C2: O=Cc1ccc2ccc(O)cc2n1 | -41.7 | -38.7
CC(O)=CC(N)CS(C)(=O)=O: CC(=O)CC(N)CS(C)(=O)=O | -29.6 | -31.4
C=C(O)CC(N)CS(C)(=O)=O: CC(=O)CC(N)CS(C)(=O)=O | -51.7 | -51.8
C=C(O)OC(C)CCSC: CSCCC(C)OC(C)=O | -109.8 | -111.9
CC(C)=C1N=CC(C#N)=CN1: CC(C)c1ncc(C#N)cn1 | -79.4 | -76.4
N=C(O)C1CCSC1: NC(=O)C1CCSC1 | -48.8 | -49.3
NC(O)=C1CCSC1: NC(=O)C1CCSC1 | -101.4 | -97.8